**Isomers of C10H17NO2S (computed, isolated molecules, 298.15 K, ±0.2 kcal/mol)**

| isomer | enthalpy above the lowest of these (kcal/mol) |
| --- | --- |
| O/N=C/OC[C@H]1CC[C@H]2SCCC[C@H]12 | 0.0 |
| O/N=C/OC[C@H]1CC[C@@H]2SCCC[C@@H]12 | 1.0 |
| O/N=C/OC[C@H]1CC[C@@H]2SCCC[C@H]12 | 1.1 |
| O/N=C/OC[C@H]1CC[C@H]2SCCC[C@@H]12 | 4.9 |